## Computed acidities of NC(=O)c1ncc([N+](=O)[O-])cn1 (gas phase, 298.15 K, from a machine-learned potential, ±0.02 eV)

ion formed: atom | deprotonation enthalpy (eV)
[NH-]C(=O)c1ncc([N+](=O)[O-])cn1: N | 15.240